Conformers of CC(=O)CC/C(Br)=N/O (computed, gas phase, atoms numbered as in the SMILES, hydrogens last, machine-learned potential, ±0.4 kJ/mol)

| conformer | shape | ΔE (kJ/mol) |
| --- | --- | --- |
| 1 | C1-C2-C4-C5 180°; C2-C4-C5-C6 -179°; C4-C5-C6-Br7 67°; C6-N8-O9-H17 179° | 0.00 |
| 2 | C1-C2-C4-C5 -173°; C2-C4-C5-C6 -176°; C4-C5-C6-Br7 68°; C6-N8-O9-H17 179° | 0.05 |
| 3 | C1-C2-C4-C5 -149°; C2-C4-C5-C6 69°; C4-C5-C6-Br7 -178°; C6-N8-O9-H17 1° | 1.67 |
| 4 | C1-C2-C4-C5 -163°; C2-C4-C5-C6 65°; C4-C5-C6-Br7 52°; C6-N8-O9-H17 -178° | 3.82 |